Computed geometry and vibrations (gas phase, Å, at the energy minimum)

CC(=O)OC[C@H](O)CCl, C5H9ClO3:

Frequencies (harmonic, cm-1): 26, 43, 86, 107, 166, 199, 262, 304, 361, 412, 445, 471, 599, 626, 688, 786, 829, 875, 941, 984, 1021, 1075, 1077, 1125, 1160, 1192, 1280, 1285, 1310, 1331, 1378, 1406, 1427, 1469, 1479, 1488, 1490, 1491, 1781, 3014, 3068, 3088, 3108, 3144, 3154, 3175, 3186, 3746
Zero-point energy: 90.3 kcal/mol
Entropy at 298.15 K (vibrations below 60 cm^-1 counted as 60): 421.5 J/(mol K)
Rotational constants (GHz): 2.552, 0.733, 0.643

18
CC(=O)OC[C@H](O)CCl C5H9ClO3
C -1.3193 2.2872 -1.0811
C -1.2397 1.0780 -0.2030
O -1.7221 0.9857 0.9014
O -0.5517 0.0920 -0.7993
C -0.4766 -1.1592 -0.0925
C 0.7046 -1.2118 0.8543
O 0.6319 -0.2473 1.8843
C 2.0309 -0.9653 0.1579
Cl 2.4088 -2.2772 -0.9897
H -1.7901 2.0257 -2.0259
H -0.3126 2.6375 -1.2996
H -1.8839 3.0634 -0.5784
H -1.4050 -1.3199 0.4524
H -0.3625 -1.9155 -0.8634
H 0.7153 -2.2210 1.2811
H -0.2611 0.1162 1.9069
H 2.0066 -0.0345 -0.3999
H 2.8263 -0.9337 0.8944

O=C(/C=C/[C@H](O)[C@H]1CO1)C1CCC1, C10H14O3:

Frequencies (harmonic, cm-1): 24, 33, 63, 78, 112, 133, 147, 206, 247, 260, 288, 306, 341, 453, 480, 558, 599, 639, 702, 721, 784, 805, 827, 872, 874, 904, 939, 943, 958, 966, 994, 1007, 1022, 1044, 1048, 1104, 1112, 1157, 1163, 1175, 1200, 1209, 1231, 1245, 1253, 1261, 1267, 1279, 1281, 1304, 1325, 1365, 1394, 1413, 1454, 1486, 1493, 1519, 1530, 1693, 1750, 2974, 3056, 3064, 3070, 3080, 3121, 3129, 3132, 3144, 3146, 3161, 3194, 3230, 3776
Zero-point energy: 142.0 kcal/mol
Entropy at 298.15 K (vibrations below 60 cm^-1 counted as 60): 482.0 J/(mol K)
Rotational constants (GHz): 1.959, 0.309, 0.297

27
O=C(/C=C/[C@H](O)[C@H]1CO1)C1CCC1 C10H14O3
O -1.5335 1.3305 1.2167
C -0.3893 0.9667 1.0245
C -0.0586 -0.4233 0.6087
C -1.0121 -1.3513 0.5186
C -0.7767 -2.7665 0.1119
O 0.5868 -2.9781 -0.1592
C -1.6245 -3.1051 -1.0993
C -1.1228 -2.8830 -2.4483
O -1.1320 -4.2029 -1.8679
C 0.7804 1.8981 1.1536
C 1.4736 2.3174 -0.1765
C 1.6200 3.7357 0.4177
C 0.5190 3.3843 1.4426
H 0.9728 -0.6721 0.3972
H -2.0334 -1.0698 0.7530
H -1.1048 -3.4206 0.9315
H 0.6368 -3.8152 -0.6345
H -2.6956 -3.1158 -0.9316
H -0.1382 -2.4543 -2.5732
H -1.8236 -2.7477 -3.2600
H 1.5153 1.4632 1.8344
H 2.3756 1.7845 -0.4666
H 0.7632 2.3014 -1.0027
H 1.4431 4.5770 -0.2472
H 2.5882 3.8598 0.8998
H 0.6441 3.7281 2.4657
H -0.4737 3.6590 1.0910

O=C(/C=C/[C@H](O)[C@@H]1CO1)C1CCC1, C10H14O3:

Frequencies (harmonic, cm-1): 23, 33, 65, 79, 111, 134, 144, 199, 246, 269, 291, 305, 345, 458, 479, 559, 604, 644, 711, 723, 778, 792, 827, 862, 902, 914, 915, 941, 955, 965, 991, 1014, 1030, 1044, 1049, 1103, 1109, 1157, 1162, 1170, 1176, 1208, 1231, 1253, 1257, 1263, 1274, 1281, 1285, 1307, 1322, 1328, 1394, 1424, 1445, 1486, 1493, 1519, 1529, 1691, 1751, 3037, 3056, 3064, 3070, 3080, 3121, 3127, 3131, 3144, 3144, 3154, 3184, 3228, 3759
Zero-point energy: 142.0 kcal/mol
Entropy at 298.15 K (vibrations below 60 cm^-1 counted as 60): 481.6 J/(mol K)
Rotational constants (GHz): 1.971, 0.309, 0.297

27
O=C(/C=C/[C@H](O)[C@@H]1CO1)C1CCC1 C10H14O3
O -0.2694 -0.2672 -2.3767
C -0.6387 0.2693 -1.3504
C -0.5506 -0.4054 -0.0262
C -0.0895 -1.6517 0.0794
C 0.0368 -2.4072 1.3698
O -0.3380 -1.6513 2.4946
C 1.4553 -2.9233 1.5249
C 1.9994 -3.2432 2.8383
O 2.3348 -2.0075 2.1792
C -1.1730 1.6713 -1.3238
C -1.2031 2.4856 -2.6263
C -0.7129 3.7110 -1.8237
C -0.2248 2.7489 -0.7184
H -0.8847 0.1345 0.8504
H 0.2185 -2.1647 -0.8265
H -0.6347 -3.2700 1.3324
H 0.4194 -1.0889 2.6976
H 1.8804 -3.4044 0.6513
H 2.8193 -3.9437 2.9166
H 1.3659 -3.1304 3.7071
H -2.1322 1.6851 -0.8019
H -2.1529 2.5637 -3.1485
H -0.4452 2.1127 -3.3126
H -1.5469 4.3172 -1.4740
H 0.0279 4.3575 -2.2868
H 0.8177 2.4684 -0.8653
H -0.3787 3.0336 0.3195

O=C(/C=C\[C@H](O)[C@H]1CO1)C1CCC1, C10H14O3:

Frequencies (harmonic, cm-1): 25, 35, 71, 92, 117, 133, 152, 194, 271, 285, 311, 326, 389, 464, 478, 543, 569, 636, 681, 724, 778, 797, 830, 837, 870, 895, 933, 942, 965, 982, 993, 1014, 1022, 1043, 1067, 1107, 1116, 1141, 1164, 1165, 1187, 1209, 1225, 1235, 1253, 1262, 1264, 1278, 1281, 1291, 1342, 1371, 1394, 1430, 1460, 1486, 1493, 1519, 1527, 1671, 1737, 3049, 3058, 3063, 3072, 3081, 3122, 3124, 3132, 3145, 3160, 3179, 3183, 3222, 3769
Zero-point energy: 142.1 kcal/mol
Entropy at 298.15 K (vibrations below 60 cm^-1 counted as 60): 475.7 J/(mol K)
Rotational constants (GHz): 2.092, 0.336, 0.324

27
O=C(/C=C\[C@H](O)[C@H]1CO1)C1CCC1 C10H14O3
O -1.2662 -0.0658 0.0781
C -0.3378 -0.0676 -0.7116
C 0.9697 0.5542 -0.3984
C 1.1656 1.4465 0.5815
C 0.1534 1.9598 1.5572
O 0.6133 3.2204 2.0039
C 0.0095 1.0049 2.7271
C 0.9301 1.0661 3.8565
O -0.3867 1.6398 3.9462
C -0.4353 -0.7322 -2.0546
C 0.3657 -2.0574 -2.2215
C -0.8293 -2.6061 -3.0318
C -1.7151 -1.5067 -2.4055
H 1.7986 0.2948 -1.0454
H 2.1525 1.8744 0.7146
H -0.8248 2.0469 1.0792
H 0.1286 3.4044 2.8167
H -0.5076 0.0822 2.5012
H 1.0779 0.1883 4.4701
H 1.7325 1.7913 3.8401
H -0.1505 -0.0235 -2.8349
H 1.3373 -2.0047 -2.7062
H 0.4665 -2.5691 -1.2645
H -0.6863 -2.4435 -4.0985
H -1.1127 -3.6417 -2.8638
H -2.4440 -1.0124 -3.0419
H -2.2047 -1.8433 -1.4938

O=C(/C=C\[C@H](O)[C@@H]1CO1)C1CCC1, C10H14O3:

Frequencies (harmonic, cm-1): 23, 36, 62, 101, 112, 134, 160, 193, 270, 288, 314, 337, 377, 461, 510, 535, 574, 641, 695, 724, 774, 791, 813, 830, 891, 900, 925, 941, 945, 966, 1004, 1022, 1027, 1041, 1077, 1103, 1114, 1136, 1164, 1165, 1176, 1210, 1220, 1234, 1254, 1262, 1263, 1279, 1282, 1295, 1315, 1377, 1409, 1438, 1446, 1485, 1493, 1518, 1527, 1662, 1734, 3061, 3064, 3072, 3080, 3104, 3121, 3128, 3132, 3144, 3156, 3176, 3182, 3227, 3752
Zero-point energy: 142.2 kcal/mol
Entropy at 298.15 K (vibrations below 60 cm^-1 counted as 60): 475.6 J/(mol K)
Rotational constants (GHz): 1.996, 0.345, 0.331

27
O=C(/C=C\[C@H](O)[C@@H]1CO1)C1CCC1 C10H14O3
O 0.6204 -0.4916 0.8695
C 0.7935 -0.0301 -0.2463
C -0.2129 -0.1644 -1.3239
C -1.2880 -0.9621 -1.2596
C -1.6941 -1.8494 -0.1122
O -2.5291 -2.8908 -0.5734
C -2.4039 -1.0357 0.9532
C -3.3469 -1.6665 1.8665
O -3.8155 -0.9100 0.7333
C 2.0183 0.7625 -0.6000
C 1.8090 2.3042 -0.6921
C 3.1848 2.4722 -0.0113
C 3.0808 1.0121 0.4819
H -0.0350 0.4070 -2.2268
H -1.9545 -1.0030 -2.1136
H -0.8133 -2.3065 0.3342
H -3.4180 -2.5179 -0.6192
H -1.9064 -0.1240 1.2543
H -3.5137 -2.7324 1.7940
H -3.5451 -1.2042 2.8234
H 2.4483 0.3872 -1.5304
H 0.9988 2.6204 -0.0353
H 1.6635 2.7380 -1.6783
H 3.2779 3.2542 0.7377
H 3.9763 2.5889 -0.7495
H 2.6266 0.9423 1.4682
H 3.9780 0.3996 0.4557

CO[C@H]1CC[C@]2(NC(=O)N[C@H]3CN[C@H](N)C3)[C@H](CC[C@@H]2NO)C1, C15H29N5O3:

Frequencies (harmonic, cm-1): 17, 23, 29, 46, 50, 65, 74, 89, 100, 129, 147, 150, 163, 175, 202, 228, 265, 272, 292, 307, 312, 324, 335, 352, 367, 391, 398, 412, 434, 450, 468, 482, 485, 512, 530, 559, 605, 655, 693, 738, 744, 767, 781, 793, 798, 816, 837, 852, 859, 884, 898, 902, 905, 928, 944, 949, 959, 971, 989, 999, 1014, 1017, 1043, 1053, 1076, 1084, 1107, 1117, 1122, 1133, 1133, 1144, 1150, 1166, 1172, 1175, 1183, 1191, 1198, 1213, 1222, 1234, 1243, 1251, 1265, 1270, 1285, 1289, 1303, 1324, 1330, 1337, 1338, 1347, 1350, 1365, 1373, 1378, 1382, 1387, 1390, 1397, 1412, 1412, 1418, 1464, 1472, 1481, 1487, 1488, 1489, 1491, 1501, 1504, 1507, 1512, 1521, 1523, 1550, 1642, 1751, 2978, 2996, 3006, 3016, 3035, 3038, 3050, 3053, 3059, 3060, 3066, 3069, 3078, 3088, 3092, 3096, 3111, 3115, 3119, 3125, 3133, 3139, 3481, 3510, 3536, 3597, 3605, 3614, 3842
Zero-point energy: 289.9 kcal/mol
Entropy at 298.15 K (vibrations below 60 cm^-1 counted as 60): 672.0 J/(mol K)
Rotational constants (GHz): 0.402, 0.129, 0.114

52
CO[C@H]1CC[C@]2(NC(=O)N[C@H]3CN[C@H](N)C3)[C@H](CC[C@@H]2NO)C1 C15H29N5O3
C 2.4119 -0.6334 4.8225
O 1.8228 -1.4454 3.8344
C 0.6356 -0.8959 3.2761
C 0.9158 0.3420 2.4232
C 1.7697 0.0245 1.1947
C 1.0868 -1.0539 0.3569
N -0.2228 -0.5817 -0.1063
C -0.3486 0.4455 -1.0121
O 0.5759 1.1614 -1.3578
N -1.6289 0.5934 -1.5062
C -1.9396 1.7696 -2.2980
C -3.3063 1.6280 -3.0098
N -4.0753 2.8580 -2.7485
C -3.1038 3.8557 -2.3058
N -2.4733 4.3980 -3.4991
C -2.0650 3.0781 -1.5052
C 0.8664 -2.2962 1.2295
C 0.4144 -3.3643 0.2385
C 1.1978 -3.0308 -1.0544
C 1.8454 -1.6452 -0.8505
N 3.2628 -1.7881 -0.5099
O 3.9330 -2.2218 -1.7122
C 0.0061 -2.0111 2.4477
H 1.6793 -0.3454 5.5836
H 3.1973 -1.2211 5.2899
H 2.8552 0.2732 4.4036
H -0.0387 -0.6209 4.0979
H 1.4019 1.1097 3.0259
H -0.0430 0.7572 2.1064
H 2.7334 -0.3650 1.5285
H 1.9388 0.9234 0.6049
H -0.9455 -1.2804 -0.1475
H -2.3699 0.2544 -0.9142
H -1.1445 1.8692 -3.0293
H -3.1603 1.5037 -4.0797
H -3.8576 0.7599 -2.6479
H -4.7267 2.6949 -1.9926
H -3.6270 4.6044 -1.7025
H -3.1730 4.8291 -4.0879
H -1.7834 5.0966 -3.2581
H -2.4598 2.8712 -0.5071
H -1.1082 3.5861 -1.3997
H 1.8625 -2.5715 1.5801
H -0.6656 -3.3169 0.0690
H 0.6212 -4.3688 0.6038
H 1.9785 -3.7618 -1.2517
H 0.5450 -3.0232 -1.9255
H 1.7343 -1.0068 -1.7279
H 3.6311 -0.8510 -0.3818
H 4.4346 -2.9807 -1.4089
H -0.0902 -2.9017 3.0700
H -1.0003 -1.7044 2.1508